## Electron affinities of radicals (calculated, gas phase, 298.15 K, ±0.4 kcal/mol)

radical,anion,electron affinity (kcal/mol)
C=C(C)C1C[N]1,C=C(C)C1C[N-]1,24.3